Calculated positions (Å) and forces (eV/Å, ±0.009), distorted molecules. Atoms in the order of the SMILES, hydrogens last

O=[N+]([O-])c1ccc([C@@H]2N[C@@H]2[N+](=O)[O-])cc1

Energy above the relaxed shape: 2.560 eV

atom x y z Fx Fy Fz
O1 -4.360 -0.671 0.740 1.822 1.853 -1.337
N2 -3.731 0.310 0.070 6.330 -18.970 9.109
O3 -4.249 1.145 -0.292 -8.246 16.079 -7.254
C4 -2.292 0.004 -0.087 0.550 -0.858 0.980
C5 -1.588 0.914 -0.768 0.278 3.066 -2.303
C6 -0.212 0.764 -1.013 -0.350 -1.456 0.888
C7 0.424 -0.399 -0.490 -2.983 1.681 0.665
C8 1.806 -0.554 -0.742 2.909 -1.108 1.126
N9 2.732 -1.155 0.315 -0.462 -1.906 -0.792
C10 2.910 0.157 -0.017 -0.297 2.834 -0.701
N11 2.385 1.173 0.946 -1.351 1.730 2.940
O12 1.715 0.798 1.986 1.860 0.215 -3.091
O13 2.607 2.382 0.730 -0.057 -2.099 -0.290
C14 -0.327 -1.332 0.297 1.354 1.362 -1.293
C15 -1.639 -1.118 0.504 -3.075 0.652 -0.327
H16 -2.140 1.817 -1.214 0.929 -1.416 0.799
H17 0.308 1.533 -1.573 0.148 -0.276 0.102
H18 2.029 -0.926 -1.703 0.555 -0.181 -0.987
H19 2.200 -1.274 1.168 0.091 0.288 0.324
H20 3.783 0.588 -0.564 -0.676 -0.645 0.828
H21 0.153 -2.194 0.686 0.356 -0.600 0.312
H22 -2.321 -1.784 1.009 0.318 -0.244 0.300

O=C(O)C[C@@H]1C[C@H]1CO

Energy above the relaxed shape: 6.022 eV

atom x y z Fx Fy Fz
O1 -0.296 -1.675 1.337 -3.571 2.348 0.045
C2 -1.164 -0.724 1.600 11.400 -5.350 -4.355
O3 -1.944 -0.836 2.481 -7.289 2.362 5.578
C4 -0.872 0.564 1.234 -0.755 8.413 -5.594
C5 0.354 0.845 0.265 1.965 -6.801 4.491
C6 0.558 1.640 -0.834 -10.765 2.440 -2.066
C7 0.207 0.195 -1.144 -0.657 -0.076 -1.922
C8 1.279 -0.571 -1.812 4.964 -2.641 3.171
O9 1.187 -2.152 -1.243 -1.013 3.824 0.605
H10 -2.053 -1.701 2.706 -0.418 -4.000 1.260
H11 -0.930 1.388 2.016 -0.065 -1.506 -0.537
H12 -1.816 0.893 0.457 2.009 -0.621 2.038
H13 1.405 0.491 0.711 -2.470 0.566 -0.501
H14 -0.580 2.359 -0.954 3.764 -1.555 -0.167
H15 1.390 2.090 -1.020 4.787 2.582 -1.343
H16 -0.802 -0.200 -1.606 1.575 1.604 1.487
H17 2.403 -0.197 -1.416 -2.776 -0.806 -0.229
H18 1.626 -0.575 -2.872 -1.893 -0.310 0.395
H19 0.727 -1.969 -0.326 1.207 -0.473 -2.358